Computed geometry (isolated molecules, Å, at the energy minimum):

**COC[P@H]CN, C3H10NOP**

Rotational constants (GHz): 4.092, 1.850, 1.376

16
COC[P@H]CN C3H10NOP
H 1.3712 -0.5306 0.8182
N 1.9378 0.2828 1.0183
H 2.9023 0.0499 0.8204
C -1.3351 -1.9186 -0.5226
H -2.4030 -1.8656 -0.2938
P -0.2727 1.8485 0.3887
C 1.5034 1.3964 0.1840
H 2.0773 2.2833 0.4559
C -1.1049 0.4008 -0.3855
H -2.1808 0.4995 -0.1953
H -1.2070 -1.9067 -1.6089
O -0.6372 -0.8501 0.0823
H -0.9615 0.4753 -1.4713
H 1.6482 1.2510 -0.8961
H -0.9268 -2.8415 -0.1216
H -0.4111 1.4255 1.7274

**CC(=O)OCCCCCC(F)(F)F, C8H13F3O2**

Rotational constants (GHz): 1.416, 0.350, 0.317

26
CC(=O)OCCCCCC(F)(F)F C8H13F3O2
C -0.9882 -0.0972 -0.4702
H 0.9721 0.5962 4.2888
C 0.9127 0.6484 2.1582
C 0.0580 -2.1309 -2.6522
H 0.3739 -0.8736 3.5364
O -0.2778 1.2716 2.1479
H -0.3629 0.6162 -2.4023
F -0.6524 -1.6153 -3.6664
H -1.1127 2.9058 1.3109
H 2.1134 -0.5067 3.4737
F 0.8435 -3.0854 -3.1708
H -1.9052 1.8363 -0.7262
H 1.3290 -1.5634 -1.0768
H -2.4619 0.9617 0.6887
O 1.6987 0.6719 1.2440
H -0.5732 -0.6979 0.3431
C -0.6263 2.0009 0.9551
H 1.6695 -0.8056 -2.6267
C 0.8701 -1.0841 -1.9413
H 0.8187 0.8572 -1.1248
H -1.7972 -0.6877 -0.8990
C -1.5765 1.1923 0.0943
F -0.8152 -2.7501 -1.8431
H 0.2863 2.2671 0.4283
C 0.0872 0.1546 -1.5212
C 1.1165 -0.0822 3.4515

**O=C[C@H]1C[C@H](OC(=O)[C@]23NCSCC[C@@H]2SCS3)C[C@H]1C(=O)O, C14H19NO5S3**

Rotational constants (GHz): 0.394, 0.139, 0.119

42
O=C[C@H]1C[C@H](OC(=O)[C@]23NCSCC[C@@H]2SCS3)C[C@H]1C(=O)O C14H19NO5S3
H -1.2555 -2.8033 -1.0124
C 0.5781 -2.5073 0.1017
S -1.9958 4.1670 -0.3170
C -1.3541 3.7762 -1.9588
C 1.3714 -4.2741 -1.5282
H -1.3498 -1.4488 0.1329
H 1.9052 1.4648 -0.2797
H 1.0060 -1.6828 0.6786
O 0.4293 -4.6530 -2.1843
C -0.9153 1.7425 2.8419
S 0.3799 3.3700 -1.7670
C 0.3856 -3.6295 1.0782
H -0.4560 2.5084 3.4698
H 1.4531 2.6900 2.3079
O -1.7219 0.9443 -1.0180
H -1.9116 2.9529 -2.3972
H -1.4226 4.6641 -2.5834
C -0.5435 1.0647 -0.7911
C -0.7008 -1.9826 -0.5551
C 0.1044 2.3481 -0.2620
C 1.5518 1.8025 1.6834
O 1.0404 -4.6407 1.1212
N 1.4333 2.1548 0.2876
H -2.2447 1.6030 1.1476
C 1.5216 -2.8286 -1.0835
O -0.6042 -3.3687 1.9507
H -0.8759 -0.8265 -2.4097
O 0.3728 0.1269 -1.0707
C 1.0578 -1.8600 -2.1998
H 2.5519 1.4030 1.8348
H 2.1658 -4.9712 -1.2305
H -0.6406 -4.1225 2.5534
H -2.4039 3.0594 2.1039
H 1.8427 -1.1720 -2.5052
C -0.1435 -1.0964 -1.6545
S 0.3833 0.5800 2.3648
H 2.5589 -2.6668 -0.7948
H 0.7423 -2.4334 -3.0692
H -0.1841 3.8560 1.1945
H -1.6038 1.1764 3.4682
C -1.6763 2.3617 1.6807
C -0.8318 3.1514 0.6701

**CC(C)(C)/C=C\C(=O)OC[N+](=O)[O-], C8H13NO4**

Rotational constants (GHz): 1.944, 0.365, 0.352

26
CC(C)(C)/C=C\C(=O)OC[N+](=O)[O-] C8H13NO4
H -0.7792 2.4113 -0.1323
C -1.4500 -1.0357 0.3316
H -0.4553 -2.5834 1.4497
H -3.0368 -1.0386 1.8188
C -1.4636 0.4740 0.2207
N 3.6728 1.9286 0.0924
O 1.4881 2.2937 -0.8071
O 3.1250 1.8157 1.1685
H 3.1646 3.1265 -1.5396
H -3.6144 -1.1641 0.1516
H -2.4097 0.9315 0.4956
H -1.2696 -2.7639 -0.9413
O 4.8701 1.8657 -0.1283
C -0.5256 1.3613 -0.1482
H -1.9740 -1.3621 -1.7502
H 0.6124 -1.2485 1.0068
O 1.4175 0.0450 -0.7328
C 2.8255 2.1798 -1.1375
C -0.3909 -1.5004 1.3365
C 0.8532 1.0933 -0.5734
H 3.0379 1.3475 -1.8003
C -2.8262 -1.4723 0.8402
C -1.2109 -1.6788 -1.0383
H -2.8645 -2.5570 0.9355
H -0.5641 -1.0478 2.3133
H -0.2322 -1.4213 -1.4316

**NC(=O)N1CCC[C@H](S(N)(=O)=O)CC1, C7H15N3O3S**

Rotational constants (GHz): 1.178, 0.368, 0.333

29
NC(=O)N1CCC[C@H](S(N)(=O)=O)CC1 C7H15N3O3S
H 0.3686 -2.3047 -0.5055
H -0.4795 -0.9720 -2.3263
H -0.7092 1.0729 2.2991
N -1.5568 2.9483 1.1606
H -2.1060 -0.0088 2.3117
N -1.5060 0.7288 0.4281
H 1.2667 0.2950 0.8126
H 1.8123 -1.3185 1.2555
O 1.9051 -1.8752 -2.7911
C 0.9720 -0.7562 0.8508
C -1.1939 0.2568 1.7662
C 0.7046 -1.2637 -0.5657
H -1.8066 3.8721 0.8505
C -0.2407 -0.9341 1.7688
H 3.7198 0.1724 -1.1478
O -1.6774 2.4381 -1.0552
N 2.8012 0.1031 -1.5602
O 3.1515 -2.1749 -0.6553
H -0.7708 -1.8509 1.5053
S 2.2340 -1.4398 -1.4699
H -2.0277 -1.1511 -0.2778
C -1.5991 2.0516 0.1003
H 0.1252 0.5262 -1.6261
H 2.7682 0.4581 -2.5047
H -2.0118 2.6753 2.0145
H -2.3295 0.1898 -1.3811
C -1.6178 -0.2185 -0.6685
H 0.0959 -1.0672 2.7977
C -0.2924 -0.4529 -1.3866